# Heats of reaction (computed, gas phase, 298.15 K, from a machine-learned potential, ±0.7 kcal/mol)

{"reaction": "N#Cc1ccc([SiH2]CCO)cc1 + ClCl (chlorine) ⇌ N#Cc1ccc([SiH2]CCO)cc1Cl + Cl (hydrogen chloride)", "reaction_enthalpy_kcal_per_mol": -27.7, "delta_g_kcal_per_mol": -26.9, "log10_k": 19.8}
{"reaction": "NC(=O)C[SiH2]c1ccncc1 + ClCl (chlorine) ⇌ NC(=O)C[SiH2]c1ccnc(Cl)c1 + Cl (hydrogen chloride)", "reaction_enthalpy_kcal_per_mol": -31.1, "delta_g_kcal_per_mol": -30.3, "log10_k": 22.2}
{"reaction": "NC(=O)[SiH2]CC1CCC1 + [H][H] (hydrogen) ⇌ CCCCC[SiH2]C(N)=O", "reaction_enthalpy_kcal_per_mol": -33.0, "delta_g_kcal_per_mol": -25.4, "log10_k": 18.6}